A distorted molecule, calculated positions (Å) and forces (eV/Å, ±0.009). Atoms in the order of the SMILES, hydrogens last

N#CC[C@@H]1CC[C@H]1c1ccccc1:

Energy above the relaxed shape: 1.735 eV

atom x y z Fx Fy Fz
N1 1.014 -1.348 3.801 -0.531 7.587 -4.324
C2 0.933 -0.257 3.163 0.338 -8.146 4.700
C3 0.782 0.894 2.298 2.868 -0.271 0.136
C4 -0.358 0.815 1.383 0.323 1.652 -0.458
C5 -1.749 0.685 1.874 -1.609 -1.913 1.525
C6 -2.061 -0.206 0.647 -0.260 1.592 -1.291
C7 -0.517 -0.381 0.524 -0.036 -0.631 -2.637
C8 0.182 -0.376 -0.871 -3.223 1.657 1.867
C9 1.059 -1.358 -1.178 1.833 -1.372 -0.679
C10 1.676 -1.342 -2.435 0.620 -1.604 0.533
C11 1.404 -0.334 -3.341 1.602 -1.357 -3.524
C12 0.435 0.560 -3.127 -3.415 3.496 3.009
C13 -0.238 0.578 -1.810 3.481 -1.838 -2.634
H14 1.798 0.996 1.810 -1.126 -0.272 -0.162
H15 0.781 1.767 2.883 -0.420 1.197 1.035
H16 -0.346 1.723 0.800 0.281 0.259 -0.687
H17 -1.772 0.015 2.730 0.100 -0.042 0.383
H18 -2.399 1.504 2.138 0.094 0.550 -0.301
H19 -2.523 0.479 -0.146 0.718 -1.290 0.684
H20 -2.612 -1.130 0.760 -0.316 0.112 0.077
H21 -0.263 -1.296 1.035 0.277 -0.241 0.357
H22 1.332 -2.128 -0.429 -0.300 0.536 -0.651
H23 2.322 -2.207 -2.708 -0.342 1.027 0.182
H24 1.852 -0.342 -4.399 -0.352 -0.155 1.864
H25 0.129 1.445 -3.770 0.740 -1.608 0.379
H26 -0.864 1.383 -1.626 -1.348 1.072 0.616

Bond to hydrogen, length, relaxed length, force on H away from its neighbour:
C3–H14 1.132 1.090 -0.966
C3–H15 1.051 1.090 1.571
C4–H16 1.079 1.091 0.592
C5–H17 1.087 1.089 0.325
C5–H18 1.078 1.088 0.287
C6–H19 1.145 1.090 -1.535
C6–H20 1.082 1.088 0.073
C7–H21 1.078 1.093 0.439
C9–H22 1.108 1.082 -0.886
C10–H23 1.114 1.081 -1.041
C11–H24 1.149 1.081 -1.853
C12–H25 1.136 1.081 -1.667
C13–H26 1.036 1.083 1.757